Reaction enthalpies from bond strengths (calculated, gas phase, 298.15 K, bond dissociation enthalpies in kJ/mol, machine-learned potential, ±2 kJ/mol):

NC(Cl)C(=O)NCC(=O)O + Br (hydrogen bromide) -> NBr + O=C(O)CNC(=O)CCl: ΔH 106.5 kJ/mol
  broken: N-C in NC(Cl)C(=O)NCC(=O)O 349.0, Br-H in Br (hydrogen bromide) 364.7
  formed: N-Br in NBr 217.8, C-H in O=C(O)CNC(=O)CCl 389.4